**Bond dissociation enthalpies (computed, gas phase, 298.15 K, ±2 kJ/mol)**

NC(=O)N1CC1Cc1ccccc1

bond: radicals formed; bond dissociation enthalpy (kJ/mol)
- C-C: NC(=O)N1[CH]C1 + [CH2]c1ccccc1; 363.7
- C-N: N[C]=O + c1ccc(CC2C[N]2)cc1; 367.0
- C-H: NC(=O)N1CC1[CH]c1ccccc1 + [H]; 372.8
- C-N: [NH2] + O=[C]N1CC1Cc1ccccc1; 429.3
- C-C: [CH2]C1CN1C(N)=O + [c]1ccccc1; 430.0
- C-H: NC(=O)N1C[C]1Cc1ccccc1 + [H]; 439.8
- C-H: NC(=O)N1[CH]C1Cc1ccccc1 + [H]; 442.3
- C-H: NC(=O)N1CC1Cc1c[c]ccc1 + [H]; 471.0
- C-H: NC(=O)N1CC1Cc1cc[c]cc1 + [H]; 472.8
- C-H: NC(=O)N1CC1Cc1[c]cccc1 + [H]; 473.5
- N-H: [NH]C(=O)N1CC1Cc1ccccc1 + [H]; 474.7

COc1cccc(C(=O)C[N+](=O)[O-])c1

- C-N: [CH2]C(=O)c1cccc(OC)c1 + O=[N+][O-]; 215.1
- C-O: [CH3] + [O]c1cccc(C(=O)C[N+](=O)[O-])c1; 284.3
- C-C: COc1cccc([C]=O)c1 + [CH2][N+](=O)[O-]; 336.5
- C-H: COc1cccc(C(=O)[CH][N+](=O)[O-])c1 + [H]; 408.5
- C-H: [CH2]Oc1cccc(C(=O)C[N+](=O)[O-])c1 + [H]; 412.7
- C-C: COc1c[c]ccc1 + O=[C]C[N+](=O)[O-]; 419.1
- C-O: C[O] + O=C(C[N+](=O)[O-])c1c[c]ccc1; 432.5
- C-H: COc1[c]c(C(=O)C[N+](=O)[O-])ccc1 + [H]; 470.2
- C-H: COc1cc[c]c(C(=O)C[N+](=O)[O-])c1 + [H]; 471.9
- C-H: COc1c[c]cc(C(=O)C[N+](=O)[O-])c1 + [H]; 474.0
- C-H: COc1[c]ccc(C(=O)C[N+](=O)[O-])c1 + [H]; 476.1